## Bonds broken and formed (computed, gas phase, 298.15 K, bond dissociation enthalpies in kJ/mol, ±2 kJ/mol)

COC(Cl)CNC(C)=O + CCl → COC + CC(=O)NCC(Cl)Cl
Broken: O-C in COC(Cl)CNC(C)=O 375.4, C-Cl in CCl 349.7
Formed: O-C in COC 349.5, C-Cl in CC(=O)NCC(Cl)Cl 339.6
ΔH = 725.1 - 689.1 = 36.0 kJ/mol

C=CCCCN + CCl → C + C=CC(Cl)CCN
Broken: H-C in C=CCCCN 357.3, C-Cl in CCl 349.7
Formed: H-C in C 438.0, C-Cl in C=CC(Cl)CCN 299.9
ΔH = 707.0 - 737.9 = -30.9 kJ/mol

COCC1=CC1C(F)F + [H][H] → CC1=CC1C(F)F + CO
Broken: C-O in COCC1=CC1C(F)F 289.7, H-H in [H][H] 435.4
Formed: C-H in CC1=CC1C(F)F 367.4, O-H in CO 438.1
ΔH = 725.1 - 805.5 = -80.4 kJ/mol

CCC(CF)=NC + F → CCC(F)=NC + CF
Broken: C-C in CCC(CF)=NC 360.0, F-H in F 570.3
Formed: C-F in CCC(F)=NC 498.2, C-H in CF 422.7
ΔH = 930.3 - 920.9 = 9.4 kJ/mol